Bond strengths, calculated (isolated molecules, 298.15 K, ±0.5 kcal/mol)

O=P(O)(O)OCC(O)c1ccncc1:

| bond | radicals formed | bond dissociation enthalpy (kcal/mol) |
| --- | --- | --- |
| O-P | O=[P](O)OCC(O)c1ccncc1 + [OH] | 124.5 |
| O-H | [O]P(=O)(O)OCC(O)c1ccncc1 + [H] | 117.5 |
| O-P | O=[P](O)O + [O]CC(O)c1ccncc1 | 115.2 |
| C-H | O=P(O)(O)OCC(O)c1[c]cncc1 + [H] | 113.9 |
| O-H | [O]C(COP(=O)(O)O)c1ccncc1 + [H] | 108.7 |
| C-H | O=P(O)(O)OCC(O)c1c[c]ncc1 + [H] | 108.4 |
| C-H | O=P(O)(O)O[CH]C(O)c1ccncc1 + [H] | 100.0 |
| C-O | [O]P(=O)(O)O + [CH2]C(O)c1ccncc1 | 97.8 |
| C-C | O=P(O)(O)OC[CH]O + [c]1ccncc1 | 96.0 |
| C-O | O=P(O)(O)OC[CH]c1ccncc1 + [OH] | 88.4 |
| C-H | O=P(O)(O)OC[C](O)c1ccncc1 + [H] | 82.6 |
| C-C | [CH2]OP(=O)(O)O + O[CH]c1ccncc1 | 78.9 |

CC(=O)OCSC(=O)CO:

| bond | radicals formed | bond dissociation enthalpy (kcal/mol) |
| --- | --- | --- |
| O-H | CC(=O)OCSC(=O)C[O] + [H] | 107.2 |
| C-H | [CH2]C(=O)OCSC(=O)CO + [H] | 98.5 |
| C-O | C[C]=O + [O]CSC(=O)CO | 98.1 |
| C-H | CC(=O)O[CH]SC(=O)CO + [H] | 96.6 |
| C-C | [CH3] + O=[C]OCSC(=O)CO | 95.2 |
| C-O | [CH2]C(=O)SCOC(C)=O + [OH] | 89.1 |
| C-H | CC(=O)OCSC(=O)[CH]O + [H] | 80.5 |
| C-O | CC([O])=O + [CH2]SC(=O)CO | 80.2 |
| C-C | CC(=O)OCS[C]=O + [CH2]O | 79.4 |
| C-S | [CH2]OC(C)=O + O=C([S])CO | 74.6 |
| C-S | CC(=O)OC[S] + O=[C]CO | 74.1 |